Reaction enthalpies from bond strengths (computed, gas phase, 298.15 K, bond dissociation enthalpies in kcal/mol, ±0.5 kcal/mol):

CCC1CCSC1 + hydrogen ([H][H]) → ethane (CC) + C1CCSC1; broken C-C in CCC1CCSC1 87.2, H-H in hydrogen ([H][H]) 104.1; formed C-H in ethane (CC) 101.0, C-H in C1CCSC1 98.4; ΔH 191.3 - 199.4 = -8.1 kcal/mol

CC(C=O)c1ccco1 + hydrogen bromide (Br) → 2-bromofuran (Brc1ccco1) + propanal (CCC=O); broken C-C in CC(C=O)c1ccco1 100.5, Br-H in hydrogen bromide (Br) 87.2; formed C-Br in 2-bromofuran (Brc1ccco1) 85.9, C-H in propanal (CCC=O) 90.2; ΔH 187.7 - 176.1 = 11.6 kcal/mol

NC(O)C=CC(=O)C=O + water (O) → NC(O)C=CO + glyoxal (O=CC=O); broken C-C in NC(O)C=CC(=O)C=O 96.2, O-H in water (O) 118.6; formed C-O in NC(O)C=CO 113.7, C-H in glyoxal (O=CC=O) 87.6; ΔH 214.8 - 201.3 = 13.5 kcal/mol